## Electron affinities of radicals (calculated, gas phase, 298.15 K, from a machine-learned potential, ±1.8 kJ/mol)

radical,anion,electron affinity (kJ/mol)
[CH2]S(=O)(=O)OC,[CH2-]S(=O)(=O)OC,232.1